# Heats of reaction, calculated (isolated molecules, 298.15 K, ±0.6 kcal/mol)

reaction,type,ΔH (kcal/mol)
C#CCC=COC(C=C)C1CO1 + Cl (hydrogen chloride) -> C#CCCC(Cl)OC(C=C)C1CO1,addition of hydrogen chloride to the C=C bond,-17.8
CC(CN)CCC=O + C (methane) -> CC (ethane) + NCCCCC=O,exchange of groups with methane,4.2